Bond dissociation enthalpy by substituent, calculated (gas phase, 298.15 K, from a machine-learned potential, ±0.5 kcal/mol)

{"substituent": "vinyl", "molecule": "C#CCOC(=O)NCC=C", "product": "C#CCOC(=O)N[CH]C=C + [H]", "bond_dissociation_enthalpy_kcal_per_mol": 79.4}
{"substituent": "formyl", "molecule": "C#CCOC(=O)NCC=O", "product": "C#CCOC(=O)N[CH]C=O + [H]", "bond_dissociation_enthalpy_kcal_per_mol": 79.8}
{"substituent": "acetyl", "molecule": "C#CCOC(=O)NCC(C)=O", "product": "C#CCOC(=O)N[CH]C(C)=O + [H]", "bond_dissociation_enthalpy_kcal_per_mol": 81.4}
{"substituent": "ethynyl", "molecule": "C#CCNC(=O)OCC#C", "product": "C#C[CH]NC(=O)OCC#C + [H]", "bond_dissociation_enthalpy_kcal_per_mol": 82.1}
{"substituent": "nitro", "molecule": "C#CCOC(=O)NC[N+](=O)[O-]", "product": "C#CCOC(=O)N[CH][N+](=O)[O-] + [H]", "bond_dissociation_enthalpy_kcal_per_mol": 88.9}
{"substituent": "methylthio", "molecule": "C#CCOC(=O)NCSC", "product": "C#CCOC(=O)N[CH]SC + [H]", "bond_dissociation_enthalpy_kcal_per_mol": 92.3}
{"substituent": "mercapto", "molecule": "C#CCOC(=O)NCS", "product": "C#CCOC(=O)N[CH]S + [H]", "bond_dissociation_enthalpy_kcal_per_mol": 92.5}
{"substituent": "methyl", "molecule": "C#CCOC(=O)NCC", "product": "C#CCOC(=O)N[CH]C + [H]", "bond_dissociation_enthalpy_kcal_per_mol": 93.6}
{"substituent": "ethyl", "molecule": "C#CCOC(=O)NCCC", "product": "C#CCOC(=O)N[CH]CC + [H]", "bond_dissociation_enthalpy_kcal_per_mol": 94.2}
{"substituent": "H", "molecule": "C#CCOC(=O)NC", "product": "C#CCOC(=O)N[CH2] + [H]", "bond_dissociation_enthalpy_kcal_per_mol": 94.2}
{"substituent": "dimethylamino", "molecule": "C#CCOC(=O)NCN(C)C", "product": "C#CCOC(=O)N[CH]N(C)C + [H]", "bond_dissociation_enthalpy_kcal_per_mol": 94.3}
{"substituent": "benzyl", "molecule": "C#CCOC(=O)NCCc1ccccc1", "product": "C#CCOC(=O)N[CH]Cc1ccccc1 + [H]", "bond_dissociation_enthalpy_kcal_per_mol": 94.3}
{"substituent": "hydroxy", "molecule": "C#CCOC(=O)NCO", "product": "C#CCOC(=O)N[CH]O + [H]", "bond_dissociation_enthalpy_kcal_per_mol": 94.6}
{"substituent": "trifluoromethyl", "molecule": "C#CCOC(=O)NCC(F)(F)F", "product": "C#CCOC(=O)N[CH]C(F)(F)F + [H]", "bond_dissociation_enthalpy_kcal_per_mol": 95.2}
{"substituent": "methylsulfonyl", "molecule": "C#CCOC(=O)NCS(C)(=O)=O", "product": "C#CCOC(=O)N[CH]S(C)(=O)=O + [H]", "bond_dissociation_enthalpy_kcal_per_mol": 95.3}
{"substituent": "chloro", "molecule": "C#CCOC(=O)NCCl", "product": "C#CCOC(=O)N[CH]Cl + [H]", "bond_dissociation_enthalpy_kcal_per_mol": 95.8}
{"substituent": "bromo", "molecule": "C#CCOC(=O)NCBr", "product": "C#CCOC(=O)N[CH]Br + [H]", "bond_dissociation_enthalpy_kcal_per_mol": 96.7}
{"substituent": "acetamido", "molecule": "C#CCOC(=O)NCNC(C)=O", "product": "C#CCOC(=O)N[CH]NC(C)=O + [H]", "bond_dissociation_enthalpy_kcal_per_mol": 98.4}
{"substituent": "acetoxy", "molecule": "C#CCOC(=O)NCOC(C)=O", "product": "C#CCOC(=O)N[CH]OC(C)=O + [H]", "bond_dissociation_enthalpy_kcal_per_mol": 99.1}
{"substituent": "fluoro", "molecule": "C#CCOC(=O)NCF", "product": "C#CCOC(=O)N[CH]F + [H]", "bond_dissociation_enthalpy_kcal_per_mol": 100.0}